Torsional profiles, calculated (gas phase, the rest relaxed at each angle, atoms numbered as in the SMILES, hydrogens last, ±0.4 kJ/mol)

N/C=C/C[SiH3]

{"c2_c3_c4_si5_angle_degrees": -165, "energy_kj_per_mol": 9}
{"c2_c3_c4_si5_angle_degrees": -150, "energy_kj_per_mol": 5}
{"c2_c3_c4_si5_angle_degrees": -135, "energy_kj_per_mol": 2}
{"c2_c3_c4_si5_angle_degrees": -120, "energy_kj_per_mol": 0}
{"c2_c3_c4_si5_angle_degrees": -105, "energy_kj_per_mol": 0}
{"c2_c3_c4_si5_angle_degrees": -90, "energy_kj_per_mol": 1}
{"c2_c3_c4_si5_angle_degrees": -75, "energy_kj_per_mol": 4}
{"c2_c3_c4_si5_angle_degrees": -60, "energy_kj_per_mol": 6}
{"c2_c3_c4_si5_angle_degrees": -45, "energy_kj_per_mol": 6}
{"c2_c3_c4_si5_angle_degrees": -30, "energy_kj_per_mol": 5}
{"c2_c3_c4_si5_angle_degrees": -15, "energy_kj_per_mol": 4}
{"c2_c3_c4_si5_angle_degrees": 0, "energy_kj_per_mol": 4}
{"c2_c3_c4_si5_angle_degrees": 15, "energy_kj_per_mol": 4}
{"c2_c3_c4_si5_angle_degrees": 30, "energy_kj_per_mol": 5}
{"c2_c3_c4_si5_angle_degrees": 45, "energy_kj_per_mol": 6}
{"c2_c3_c4_si5_angle_degrees": 60, "energy_kj_per_mol": 6}
{"c2_c3_c4_si5_angle_degrees": 75, "energy_kj_per_mol": 4}
{"c2_c3_c4_si5_angle_degrees": 90, "energy_kj_per_mol": 1}
{"c2_c3_c4_si5_angle_degrees": 105, "energy_kj_per_mol": 0}
{"c2_c3_c4_si5_angle_degrees": 120, "energy_kj_per_mol": 0}
{"c2_c3_c4_si5_angle_degrees": 135, "energy_kj_per_mol": 2}
{"c2_c3_c4_si5_angle_degrees": 150, "energy_kj_per_mol": 5}
{"c2_c3_c4_si5_angle_degrees": 165, "energy_kj_per_mol": 9}
{"c2_c3_c4_si5_angle_degrees": 180, "energy_kj_per_mol": 11}

O=C1NC[C@@H]1Oc1ccccc1

{"c4_c5_o6_c7_angle_degrees": -165, "energy_kj_per_mol": 4}
{"c4_c5_o6_c7_angle_degrees": -150, "energy_kj_per_mol": 11}
{"c4_c5_o6_c7_angle_degrees": -135, "energy_kj_per_mol": 18}
{"c4_c5_o6_c7_angle_degrees": -120, "energy_kj_per_mol": 26}
{"c4_c5_o6_c7_angle_degrees": -105, "energy_kj_per_mol": 23}
{"c4_c5_o6_c7_angle_degrees": -90, "energy_kj_per_mol": 18}
{"c4_c5_o6_c7_angle_degrees": -75, "energy_kj_per_mol": 14}
{"c4_c5_o6_c7_angle_degrees": -60, "energy_kj_per_mol": 11}
{"c4_c5_o6_c7_angle_degrees": -45, "energy_kj_per_mol": 8}
{"c4_c5_o6_c7_angle_degrees": -30, "energy_kj_per_mol": 12}
{"c4_c5_o6_c7_angle_degrees": -15, "energy_kj_per_mol": 19}
{"c4_c5_o6_c7_angle_degrees": 0, "energy_kj_per_mol": 26}
{"c4_c5_o6_c7_angle_degrees": 15, "energy_kj_per_mol": 25}
{"c4_c5_o6_c7_angle_degrees": 30, "energy_kj_per_mol": 19}
{"c4_c5_o6_c7_angle_degrees": 45, "energy_kj_per_mol": 12}
{"c4_c5_o6_c7_angle_degrees": 60, "energy_kj_per_mol": 6}
{"c4_c5_o6_c7_angle_degrees": 75, "energy_kj_per_mol": 4}
{"c4_c5_o6_c7_angle_degrees": 90, "energy_kj_per_mol": 4}
{"c4_c5_o6_c7_angle_degrees": 105, "energy_kj_per_mol": 7}
{"c4_c5_o6_c7_angle_degrees": 120, "energy_kj_per_mol": 14}
{"c4_c5_o6_c7_angle_degrees": 135, "energy_kj_per_mol": 11}
{"c4_c5_o6_c7_angle_degrees": 150, "energy_kj_per_mol": 5}
{"c4_c5_o6_c7_angle_degrees": 165, "energy_kj_per_mol": 1}
{"c4_c5_o6_c7_angle_degrees": 180, "energy_kj_per_mol": 0}

O=CC1C=CCC=C1

{"o1_c2_c3_c4_angle_degrees": -165, "energy_kj_per_mol": 5}
{"o1_c2_c3_c4_angle_degrees": -150, "energy_kj_per_mol": 2}
{"o1_c2_c3_c4_angle_degrees": -135, "energy_kj_per_mol": 1}
{"o1_c2_c3_c4_angle_degrees": -120, "energy_kj_per_mol": 0}
{"o1_c2_c3_c4_angle_degrees": -105, "energy_kj_per_mol": 0}
{"o1_c2_c3_c4_angle_degrees": -90, "energy_kj_per_mol": 2}
{"o1_c2_c3_c4_angle_degrees": -75, "energy_kj_per_mol": 4}
{"o1_c2_c3_c4_angle_degrees": -60, "energy_kj_per_mol": 6}
{"o1_c2_c3_c4_angle_degrees": -45, "energy_kj_per_mol": 6}
{"o1_c2_c3_c4_angle_degrees": -30, "energy_kj_per_mol": 5}
{"o1_c2_c3_c4_angle_degrees": -15, "energy_kj_per_mol": 4}
{"o1_c2_c3_c4_angle_degrees": 0, "energy_kj_per_mol": 4}
{"o1_c2_c3_c4_angle_degrees": 15, "energy_kj_per_mol": 4}
{"o1_c2_c3_c4_angle_degrees": 30, "energy_kj_per_mol": 5}
{"o1_c2_c3_c4_angle_degrees": 45, "energy_kj_per_mol": 6}
{"o1_c2_c3_c4_angle_degrees": 60, "energy_kj_per_mol": 6}
{"o1_c2_c3_c4_angle_degrees": 75, "energy_kj_per_mol": 4}
{"o1_c2_c3_c4_angle_degrees": 90, "energy_kj_per_mol": 2}
{"o1_c2_c3_c4_angle_degrees": 105, "energy_kj_per_mol": 0}
{"o1_c2_c3_c4_angle_degrees": 120, "energy_kj_per_mol": 0}
{"o1_c2_c3_c4_angle_degrees": 135, "energy_kj_per_mol": 1}
{"o1_c2_c3_c4_angle_degrees": 150, "energy_kj_per_mol": 2}
{"o1_c2_c3_c4_angle_degrees": 165, "energy_kj_per_mol": 5}
{"o1_c2_c3_c4_angle_degrees": 180, "energy_kj_per_mol": 6}